Effects of one substituent (calculated, isolated molecules, 298.15 K, machine-learned potential, ±3 kJ/mol)

Bond dissociation enthalpy

| substituent | molecule | product | bond dissociation enthalpy (kJ/mol) |
| --- | --- | --- | --- |
| isopropyl | CCCC(=O)Nc1cccc(C(C)C)c1 | CC[CH]C(=O)Nc1cccc(C(C)C)c1 + [H] | 391 |
| cyclopropyl | CCCC(=O)Nc1cccc(C2CC2)c1 | CC[CH]C(=O)Nc1cccc(C2CC2)c1 + [H] | 391 |
| acetyl | CCCC(=O)Nc1cccc(C(C)=O)c1 | CC[CH]C(=O)Nc1cccc(C(C)=O)c1 + [H] | 392 |
| carbamoyl | CCCC(=O)Nc1cccc(C(N)=O)c1 | CC[CH]C(=O)Nc1cccc(C(N)=O)c1 + [H] | 392 |
| dimethylamino | CCCC(=O)Nc1cccc(N(C)C)c1 | CC[CH]C(=O)Nc1cccc(N(C)C)c1 + [H] | 392 |
| tert-butyl | CCCC(=O)Nc1cccc(C(C)(C)C)c1 | CC[CH]C(=O)Nc1cccc(C(C)(C)C)c1 + [H] | 392 |
| methylsulfonyl | CCCC(=O)Nc1cccc(S(C)(=O)=O)c1 | CC[CH]C(=O)Nc1cccc(S(C)(=O)=O)c1 + [H] | 392 |
| methoxycarbonyl | CCCC(=O)Nc1cccc(C(=O)OC)c1 | CC[CH]C(=O)Nc1cccc(C(=O)OC)c1 + [H] | 392 |
| methylthio | CCCC(=O)Nc1cccc(SC)c1 | CC[CH]C(=O)Nc1cccc(SC)c1 + [H] | 392 |
| cyano | CCCC(=O)Nc1cccc(C#N)c1 | CC[CH]C(=O)Nc1cccc(C#N)c1 + [H] | 392 |
| phenyl | CCCC(=O)Nc1cccc(-c2ccccc2)c1 | CC[CH]C(=O)Nc1cccc(-c2ccccc2)c1 + [H] | 392 |
| nitro | CCCC(=O)Nc1cccc([N+](=O)[O-])c1 | CC[CH]C(=O)Nc1cccc([N+](=O)[O-])c1 + [H] | 392 |
| carboxy | CCCC(=O)Nc1cccc(C(=O)O)c1 | CC[CH]C(=O)Nc1cccc(C(=O)O)c1 + [H] | 392 |
| mercapto | CCCC(=O)Nc1cccc(S)c1 | CC[CH]C(=O)Nc1cccc(S)c1 + [H] | 392 |
| acetamido | CCCC(=O)Nc1cccc(NC(C)=O)c1 | CC[CH]C(=O)Nc1cccc(NC(C)=O)c1 + [H] | 392 |
| hydroxy | CCCC(=O)Nc1cccc(O)c1 | CC[CH]C(=O)Nc1cccc(O)c1 + [H] | 392 |
| trifluoromethyl | CCCC(=O)Nc1cccc(C(F)(F)F)c1 | CC[CH]C(=O)Nc1cccc(C(F)(F)F)c1 + [H] | 392 |
| hydroxymethyl | CCCC(=O)Nc1cccc(CO)c1 | CC[CH]C(=O)Nc1cccc(CO)c1 + [H] | 392 |
| bromo | CCCC(=O)Nc1cccc(Br)c1 | CC[CH]C(=O)Nc1cccc(Br)c1 + [H] | 392 |
| ethyl | CCCC(=O)Nc1cccc(CC)c1 | CC[CH]C(=O)Nc1cccc(CC)c1 + [H] | 392 |
| fluoro | CCCC(=O)Nc1cccc(F)c1 | CC[CH]C(=O)Nc1cccc(F)c1 + [H] | 392 |
| ethynyl | C#Cc1cccc(NC(=O)CCC)c1 | C#Cc1cccc(NC(=O)[CH]CC)c1 + [H] | 392 |
| acetoxy | CCCC(=O)Nc1cccc(OC(C)=O)c1 | CC[CH]C(=O)Nc1cccc(OC(C)=O)c1 + [H] | 392 |
| H | CCCC(=O)Nc1ccccc1 | CC[CH]C(=O)Nc1ccccc1 + [H] | 392 |
| chloro | CCCC(=O)Nc1cccc(Cl)c1 | CC[CH]C(=O)Nc1cccc(Cl)c1 + [H] | 392 |
| formyl | CCCC(=O)Nc1cccc(C=O)c1 | CC[CH]C(=O)Nc1cccc(C=O)c1 + [H] | 392 |
| methyl | CCCC(=O)Nc1cccc(C)c1 | CC[CH]C(=O)Nc1cccc(C)c1 + [H] | 393 |
| aminomethyl | CCCC(=O)Nc1cccc(CN)c1 | CC[CH]C(=O)Nc1cccc(CN)c1 + [H] | 393 |
| amino | CCCC(=O)Nc1cccc(N)c1 | CC[CH]C(=O)Nc1cccc(N)c1 + [H] | 393 |
| vinyl | C=Cc1cccc(NC(=O)CCC)c1 | C=Cc1cccc(NC(=O)[CH]CC)c1 + [H] | 393 |
| methoxy | CCCC(=O)Nc1cccc(OC)c1 | CC[CH]C(=O)Nc1cccc(OC)c1 + [H] | 396 |

| substituent | molecule | product | bond dissociation enthalpy (kJ/mol) |
| --- | --- | --- | --- |
| 4-methoxyphenyl | COc1ccc(C=C=COc2ccccc2)cc1 | COc1ccc([C]=C=COc2ccccc2)cc1 + [H] | 351 |
| cyano | N#CC=C=COc1ccccc1 | N#C[C]=C=COc1ccccc1 + [H] | 353 |
| methyl | CC=C=COc1ccccc1 | C[C]=C=COc1ccccc1 + [H] | 355 |
| cyclopropyl | C(=COc1ccccc1)=CC1CC1 | [C](=C=COc1ccccc1)C1CC1 + [H] | 360 |
| aminomethyl | NCC=C=COc1ccccc1 | NC[C]=C=COc1ccccc1 + [H] | 363 |
| H | C=C=COc1ccccc1 | [CH]=C=COc1ccccc1 + [H] | 365 |
| carboxymethyl | O=C(O)CC=C=COc1ccccc1 | O=C(O)C[C]=C=COc1ccccc1 + [H] | 366 |
| propargyl | C#CCC=C=COc1ccccc1 | C#CC[C]=C=COc1ccccc1 + [H] | 367 |
| methoxymethyl | COCC=C=COc1ccccc1 | COC[C]=C=COc1ccccc1 + [H] | 367 |
| chloro | ClC=C=COc1ccccc1 | Cl[C]=C=COc1ccccc1 + [H] | 392 |

Proton affinity

| substituent | molecule | product | proton affinity (kJ/mol) |
| --- | --- | --- | --- |
| nitro | N#Cc1cc([N+](=O)[O-])[nH]n1 | N#Cc1cc([N+](=O)[O-])[nH][nH+]1 | 768 |
| methylsulfonyl | CS(=O)(=O)c1cc(C#N)n[nH]1 | CS(=O)(=O)c1cc(C#N)[nH+][nH]1 | 803 |
| difluoromethyl | N#Cc1cc(C(F)F)[nH]n1 | N#Cc1cc(C(F)F)[nH][nH+]1 | 811 |
| bromo | N#Cc1cc(Br)[nH]n1 | N#Cc1cc(Br)[nH][nH+]1 | 819 |
| acetyl | CC(=O)c1cc(C#N)n[nH]1 | CC(=O)c1cc(C#N)[nH+][nH]1 | 821 |
| ethynyl | C#Cc1cc(C#N)n[nH]1 | C#Cc1cc(C#N)[nH+][nH]1 | 828 |
| H | N#Cc1cc[nH]n1 | N#Cc1cc[nH][nH+]1 | 828 |
| mercapto | N#Cc1cc(S)[nH]n1 | N#Cc1cc(S)[nH][nH+]1 | 832 |
| 4-cyanophenyl | N#Cc1ccc(-c2cc(C#N)n[nH]2)cc1 | N#Cc1ccc(-c2cc(C#N)[nH+][nH]2)cc1 | 834 |
| oxiranyl | N#Cc1cc(C2CO2)[nH]n1 | N#Cc1cc(C2CO2)[nH][nH+]1 | 846 |
| methyl | Cc1cc(C#N)n[nH]1 | Cc1cc(C#N)[nH+][nH]1 | 850 |
| methylthio | CSc1cc(C#N)n[nH]1 | CSc1cc(C#N)[nH+][nH]1 | 855 |
| methoxy | COc1cc(C#N)n[nH]1 | COc1cc(C#N)[nH+][nH]1 | 859 |
| tert-butyl | CC(C)(C)c1cc(C#N)n[nH]1 | CC(C)(C)c1cc(C#N)[nH+][nH]1 | 867 |
| dimethylamino | CN(C)c1cc(C#N)n[nH]1 | CN(C)c1cc(C#N)[nH+][nH]1 | 897 |